Isomers (computed, isolated molecules, 298.15 K, ±1 kJ/mol)

C7H12O3S:

| isomer | relative enthalpy (kJ/mol) |
| --- | --- |
| CC(=O)C/C=C(/O)C[S@](C)=O | 0.2 |
| CC(=O)C/C=C(\O)C[S@](C)=O | 0.0 |

C12H18OSi:

| isomer | relative enthalpy (kJ/mol) |
| --- | --- |
| COc1ccc([C@H]2CC[C@H]([SiH3])C2)cc1 | 0.5 |
| COc1ccc([C@H]2CC[C@@H]([SiH3])C2)cc1 | 0.0 |

C12H19FN2O3S2:

| isomer | relative enthalpy (kJ/mol) |
| --- | --- |
| COc1ccc(C[C@H](F)[C@H]2[C@@H](S(N)(=O)=O)CN[C@H]2C)s1 | 24.4 |
| COc1ccc(C[C@H](F)[C@H]2[C@@H](C)NC[C@H]2S(N)(=O)=O)s1 | 14.8 |
| COc1ccc(C[C@H](F)[C@H]2[C@H](C)NC[C@H]2S(N)(=O)=O)s1 | 11.7 |
| COc1ccc(C[C@H](F)[C@@H]2[C@@H](C)NC[C@H]2S(N)(=O)=O)s1 | 0.0 |